**Computed reaction enthalpies from bond strengths (gas phase, 298.15 K, bond dissociation enthalpies in kJ/mol, machine-learned potential, ±2 kJ/mol)**

O=C(C=CCC1CC1)CS + water (O) -> O=C(O)CS + allylcyclopropane (C=CCC1CC1)
Broken: C-C in O=C(C=CCC1CC1)CS 406.6, O-H in water (O) 496.4
Formed: C-O in O=C(O)CS 452.1, C-H in allylcyclopropane (C=CCC1CC1) 464.9
ΔH = 903.0 - 917.0 = -14.0 kJ/mol